Conformers (computed, gas phase, atoms numbered as in the SMILES, hydrogens last, ±0.1 kcal/mol):

N#C[C@@](O)(S)CS:

conformer  shape                                                                    relative energy (kcal/mol)
1          C2-C3-O4-H8 74°; C2-C3-S5-H9 169°; C2-C3-C6-S7 -178°; C3-C6-S7-H12 -64°  0.00
2          C2-C3-O4-H8 -76°; C2-C3-S5-H9 -179°; C2-C3-C6-S7 69°; C3-C6-S7-H12 -69°  0.91
3          C2-C3-O4-H8 -78°; C2-C3-S5-H9 51°; C2-C3-C6-S7 68°; C3-C6-S7-H12 -68°    1.10
4          C2-C3-O4-H8 74°; C2-C3-S5-H9 176°; C2-C3-C6-S7 -175°; C3-C6-S7-H12 95°   1.41
5          C2-C3-O4-H8 65°; C2-C3-S5-H9 -178°; C2-C3-C6-S7 -53°; C3-C6-S7-H12 -65°  1.90

CC(=O)Oc1ccc2cc(C=O)oc2c1:

conformer  shape                                                   relative energy (kcal/mol)
1          C1-C2-O4-C5 180°; C2-O4-C5-C6 -65°; C9-C10-C11-O12 0°   0.00
2          C1-C2-O4-C5 -180°; C2-O4-C5-C6 -92°; C9-C10-C11-O12 0°  0.14
3          C1-C2-O4-C5 -3°; C2-O4-C5-C6 -88°; C9-C10-C11-O12 0°    4.13

C=CC/N=C/C=C\N(C)C:

conformer  shape                                                                    relative energy (kcal/mol)
1          C1-C2-C3-N4 -6°; C2-C3-N4-C5 113°; N4-C5-C6-C7 177°; C6-C7-N8-C9 155°    0.00
2          C1-C2-C3-N4 -5°; C2-C3-N4-C5 118°; N4-C5-C6-C7 179°; C6-C7-N8-C9 154°    0.00
3          C1-C2-C3-N4 -127°; C2-C3-N4-C5 120°; N4-C5-C6-C7 178°; C6-C7-N8-C9 154°  0.14
4          C1-C2-C3-N4 122°; C2-C3-N4-C5 115°; N4-C5-C6-C7 177°; C6-C7-N8-C9 155°   0.73

N#C[C@@H]1OCN(C(=O)NC2CC2)[C@@H]1COc1nn[nH]c1Cl:

conformer  shape                                                                                                                              relative energy (kcal/mol)
1          C5-N6-C7-O8 -9°; N6-C7-N9-C10 172°; C7-N9-C10-C11 89°; N6-C13-C14-O15 68°; C13-C14-O15-C16 -173°                                   0.00
2          C5-N6-C7-O8 147°; N6-C7-N9-C10 -172°; C7-N9-C10-C11 -84°; N6-C13-C14-O15 -173°; C13-C14-O15-C16 176°                               0.33
3          C5-N6-C7-O8 162°; N6-C7-N9-C10 -177°; C7-N9-C10-C11 57°; N6-C13-C14-O15 64°; C13-C14-O15-C16 -85°                                  1.39
4          C5-N6-C7-O8 -4°; N6-C7-N9-C10 172°; C7-N9-C10-C11 -75°; N6-C13-C14-O15 -47°; C13-C14-O15-C16 87°; hydrogen bond N9-H···N17 2.28 Å  1.50

C=CC(=O)CC(=O)F:

conformer  shape                                                   relative energy (kcal/mol)
1          C1-C2-C3-O4 175°; C2-C3-C5-C6 -65°; C3-C5-C6-O7 121°    0.00
2          C1-C2-C3-O4 179°; C2-C3-C5-C6 -176°; C3-C5-C6-O7 -106°  0.08
3          C1-C2-C3-O4 -178°; C2-C3-C5-C6 77°; C3-C5-C6-O7 0°      0.28
4          C1-C2-C3-O4 5°; C2-C3-C5-C6 -61°; C3-C5-C6-O7 4°        0.46
5          C1-C2-C3-O4 0°; C2-C3-C5-C6 177°; C3-C5-C6-O7 103°      0.48

CC(=O)O/C=C(/C)CF:

conformer  shape                                                 relative energy (kcal/mol)
1          C1-C2-O4-C5 179°; C2-O4-C5-C6 180°; C5-C6-C8-F9 126°  0.00
2          C1-C2-O4-C5 174°; C2-O4-C5-C6 66°; C5-C6-C8-F9 137°   2.42
3          C1-C2-O4-C5 180°; C2-O4-C5-C6 175°; C5-C6-C8-F9 -22°  3.33
4          C1-C2-O4-C5 180°; C2-O4-C5-C6 -180°; C5-C6-C8-F9 -1°  3.34
5          C1-C2-O4-C5 5°; C2-O4-C5-C6 -140°; C5-C6-C8-F9 124°   6.15